## Calculated acidities (gas phase, 298.15 K, machine-learned potential, ±0.5 kcal/mol)

### NCC(O)CO

ion formed: atom; deprotonation enthalpy (kcal/mol)
- NCC([O-])CO: O; 361.0
- NCC(O)C[O-]: O; 363.2

### Oc1cccnc1Oc1ccccc1

- [O-]c1cccnc1Oc1ccccc1: O; 340.8

### OCCN=CCC(F)(F)F

- [O-]CCN=CCC(F)(F)F: O; 365.1